# Computed tautomeric equilibria (isolated molecules, 298.15 K, ±1.9 kJ/mol)

| tautomer A | tautomer B | ΔH (A to B) (kJ/mol) | ΔG (A to B) (kJ/mol) |
| --- | --- | --- | --- |
| N#CCOC(=O)C(=N)CO | N#CCOC(=O)C(N)C=O | -15.1 | -16.7 |
| N#CCOC(O)C(=N)C=O | N#CCOC(=O)C(N)C=O | -74.0 | -75.7 |
| N#CCOC(=O)C(N)=CO | N#CCOC(=O)C(N)C=O | 13.1 | 11.6 |
| N#CCOC(O)=C(N)C=O | N#CCOC(=O)C(N)C=O | -50.1 | -52.3 |